# Reaction thermochemistry (computed, gas phase, 298.15 K, ±0.7 kcal/mol)

reaction	ΔH (kcal/mol)
C#CC(Br)NC(=O)c1ccccc1 + water, O → C#CC(N)Br + benzoic acid, O=C(O)c1ccccc1	1.1
FC(F)C1CC=CCC1 + chlorine, ClCl → FC(F)C1CCC=CC1Cl + hydrogen chloride, Cl	-30.1